Reaction enthalpies from bond strengths (calculated, isolated molecules, 298.15 K, bond dissociation enthalpies in kcal/mol, from a machine-learned potential, ±0.5 kcal/mol)

OCC1CCCC(S)O1 + methane (C) -> methanethiol (CS) + OCC1CCCCO1: ΔH 6.5 kcal/mol
  broken: S-C in OCC1CCCC(S)O1 72.7, C-H in methane (C) 104.7
  formed: S-C in methanethiol (CS) 74.4, C-H in OCC1CCCCO1 96.5

CCOC1CCC1C#N + hydrogen bromide (Br) -> N#CC1CCC1Br + ethanol (CCO): ΔH 1.2 kcal/mol
  broken: C-O in CCOC1CCC1C#N 91.3, Br-H in hydrogen bromide (Br) 87.2
  formed: C-Br in N#CC1CCC1Br 72.5, O-H in ethanol (CCO) 104.8

CSc1ccc(N)nn1 + hydrogen chloride (Cl) -> chloromethane (CCl) + Nc1ccc(S)nn1: ΔH 7.3 kcal/mol
  broken: C-S in CSc1ccc(N)nn1 71.1, Cl-H in hydrogen chloride (Cl) 103.0
  formed: C-Cl in chloromethane (CCl) 83.6, S-H in Nc1ccc(S)nn1 83.2